Acidities of N#CCCSSCc1ccc(F)cc1, calculated (isolated molecules, 298.15 K, from a machine-learned potential, ±2 kJ/mol):

ion formed: atom; deprotonation enthalpy (kJ/mol)
N#C[CH-]CSSCc1ccc(F)cc1: C; 1480.0